Calculated positions (Å) and forces (eV/Å, ±0.009), a distorted molecule. Atoms in the order of the SMILES, hydrogens last

C[C@H](O[N+](=O)[O-])C(F)F

Energy above the relaxed shape: 1.34 eV

| atom | x (Å) | y (Å) | z (Å) | Fx (eV/Å) | Fy (eV/Å) | Fz (eV/Å) |
| --- | --- | --- | --- | --- | --- | --- |
| C1 | 0.72 | 1.30 | -0.57 | 2.88 | 9.12 | -1.11 |
| C2 | 0.33 | 0.13 | -0.05 | -2.31 | -6.84 | 3.82 |
| O3 | -0.53 | -0.49 | -1.05 | 1.10 | -0.54 | 1.30 |
| N4 | -0.56 | -1.87 | -0.94 | -2.22 | -3.94 | -0.53 |
| O5 | -0.10 | -2.62 | 0.00 | -0.43 | 3.52 | -2.14 |
| O6 | -1.26 | -2.32 | -1.85 | 1.44 | 0.55 | 1.33 |
| C7 | -0.47 | 0.20 | 1.31 | 0.33 | 0.92 | -2.16 |
| F8 | -1.48 | 1.08 | 1.15 | -0.29 | 0.67 | 0.23 |
| F9 | 0.37 | 0.63 | 2.24 | 0.64 | 0.72 | 0.86 |
| H10 | 1.37 | 1.27 | -1.45 | -0.17 | -0.41 | 0.09 |
| H11 | 1.35 | 1.90 | 0.22 | -0.93 | -1.25 | -1.24 |
| H12 | -0.09 | 2.04 | -0.79 | 0.38 | -0.98 | 0.04 |
| H13 | 1.14 | -0.56 | 0.23 | -0.02 | 0.07 | -0.55 |
| H14 | -0.91 | -0.68 | 1.66 | -0.39 | -1.62 | 0.06 |